Enthalpies of isomers (calculated, isolated molecules, 298.15 K):

**C8H11N (±0.19 kcal/mol)**

isomer	ΔH relative to the lowest isomer listed (kcal/mol)
C#CC/N=C/C=C/CC	0.0
C#CC/N=C/C=C\CC	2.0
C#CC/N=C\C=C\CC	2.6
C#CC/N=C\C=C/CC	4.9

**C10H8F2 (±0.5 kcal/mol)**

isomer	ΔH relative to the lowest isomer listed (kcal/mol)
F/C=C\C=C\c1ccc(F)cc1	0.0
C=C(/C=C/F)c1ccc(F)cc1	3.3
Fc1ccc(C2=C[C@H](F)C2)cc1	7.6
FC1=C[C@H](c2ccc(F)cc2)C1	11.4
C#CCc1cccc(C(F)F)c1	14.0
FCC=C=Cc1ccc(F)cc1	15.9
FC[C@H]1C=C1c1ccc(F)cc1	31.5
FCC1=C[C@H]1c1ccc(F)cc1	36.0

**C13H12N8OS (±1 kcal/mol)**

isomer	ΔH relative to the lowest isomer listed (kcal/mol)
O=C(Nc1ccc2ccsc2n1)N[C@H]1NCNc2ncnnc21	0.0
O=C(Nc1nccnc1N[C@H]1CCc2[nH]cnc21)c1ncsn1	3.0
CN(c1nnnc2nnoc12)C(C)(C)c1ccc2nsnc2c1	93.0

**C6H6N4O (±0.5 kcal/mol)**

isomer	ΔH relative to the lowest isomer listed (kcal/mol)
COc1cnc2[nH]cnc2n1	0.0
ONc1ncnc2c[nH]cc12	34.2
N#Cc1ncnnc1CCO	37.9
ONc1cccc2[nH]nnc12	49.9
C#Cc1c(N)nnn1C(C)=O	52.5
C#Cc1nnnc(O)c1NC	76.7